# Calculated vibrations (gas phase, harmonic)

## C[C@H](CO)CCC(C)(C)C, C9H20O

Harmonic vibrations (cm^-1): 20, 64, 103, 121, 148, 198, 231, 237, 246, 267, 275, 281, 335, 338, 377, 400, 416, 458, 494, 523, 756, 776, 858, 912, 937, 941, 952, 953, 959, 964, 1036, 1039, 1072, 1087, 1111, 1129, 1150, 1201, 1233, 1252, 1289, 1296, 1315, 1336, 1356, 1376, 1395, 1400, 1402, 1407, 1414, 1422, 1429, 1482, 1486, 1492, 1493, 1500, 1507, 1512, 1513, 1514, 1515, 1525, 2987, 3000, 3010, 3020, 3023, 3025, 3028, 3030, 3048, 3080, 3093, 3095, 3095, 3099, 3100, 3101, 3108, 3113, 3122, 3844
Zero-point energy: 731.2 kJ/mol
Entropy at 298.15 K (vibrations below 60 cm^-1 counted as 60): 466.4 J/(mol K)
Rotational constants (GHz): 2.095, 0.609, 0.539

## C[C@H](CO)CCCN, C6H15NO

Harmonic vibrations (cm^-1): 49, 92, 140, 183, 211, 239, 286, 302, 333, 364, 407, 480, 538, 656, 785, 838, 860, 892, 924, 934, 962, 1040, 1046, 1089, 1100, 1133, 1140, 1170, 1206, 1250, 1276, 1318, 1321, 1353, 1361, 1391, 1404, 1409, 1413, 1425, 1481, 1490, 1494, 1505, 1508, 1509, 1531, 1661, 2975, 3003, 3004, 3026, 3029, 3033, 3039, 3053, 3084, 3092, 3100, 3114, 3513, 3564, 3596
Zero-point energy: 560.6 kJ/mol
Entropy at 298.15 K (vibrations below 60 cm^-1 counted as 60): 400.2 J/(mol K)
Rotational constants (GHz): 2.538, 1.441, 1.152

## C[C@H](CO)CCCO, C6H14O2

Harmonic vibrations (cm^-1): 57, 103, 157, 180, 203, 223, 248, 283, 336, 358, 402, 491, 512, 650, 765, 851, 892, 917, 947, 958, 1054, 1069, 1082, 1101, 1125, 1149, 1180, 1190, 1235, 1260, 1306, 1314, 1330, 1353, 1386, 1404, 1410, 1420, 1449, 1451, 1490, 1496, 1505, 1507, 1510, 1528, 2985, 3014, 3017, 3025, 3030, 3049, 3060, 3070, 3076, 3100, 3104, 3112, 3746, 3868
Zero-point energy: 526.9 kJ/mol
Entropy at 298.15 K (vibrations below 60 cm^-1 counted as 60): 400.8 J/(mol K)
Rotational constants (GHz): 2.847, 1.350, 1.045

## C[C@H](CO)CCF, C5H11FO

Harmonic vibrations (cm^-1): 70, 121, 209, 214, 218, 290, 329, 392, 455, 521, 534, 794, 851, 912, 948, 983, 1011, 1075, 1101, 1112, 1156, 1195, 1206, 1282, 1302, 1327, 1359, 1408, 1413, 1418, 1428, 1443, 1467, 1504, 1507, 1512, 1518, 2999, 3021, 3028, 3032, 3062, 3075, 3086, 3103, 3118, 3127, 3830
Zero-point energy: 419.1 kJ/mol
Entropy at 298.15 K (vibrations below 60 cm^-1 counted as 60): 369.1 J/(mol K)
Rotational constants (GHz): 3.343, 2.024, 1.389

## C[C@H](CO)CCN(C)C, C7H17NO

Harmonic vibrations (cm^-1): 46, 59, 124, 183, 212, 228, 235, 259, 288, 333, 340, 395, 418, 439, 481, 565, 783, 805, 836, 904, 926, 955, 986, 1025, 1066, 1082, 1111, 1119, 1123, 1133, 1172, 1199, 1205, 1261, 1295, 1307, 1317, 1338, 1361, 1398, 1408, 1416, 1420, 1443, 1470, 1481, 1495, 1496, 1504, 1506, 1507, 1512, 1514, 1520, 1532, 2939, 2954, 2959, 2964, 3022, 3025, 3030, 3057, 3070, 3073, 3085, 3094, 3100, 3115, 3131, 3140, 3453
Zero-point energy: 632.5 kJ/mol
Entropy at 298.15 K (vibrations below 60 cm^-1 counted as 60): 424.8 J/(mol K)
Rotational constants (GHz): 2.488, 0.992, 0.857

## C[C@H](CO)CC[N+](=O)[O-], C5H11NO3

Harmonic vibrations (cm^-1): 36, 58, 92, 118, 214, 223, 261, 283, 294, 380, 454, 496, 583, 636, 724, 783, 873, 917, 942, 974, 1002, 1027, 1056, 1126, 1160, 1187, 1197, 1241, 1280, 1289, 1346, 1363, 1393, 1407, 1414, 1420, 1454, 1482, 1491, 1504, 1514, 1543, 1608, 3015, 3030, 3040, 3059, 3063, 3105, 3114, 3116, 3124, 3181, 3864
Zero-point energy: 445.9 kJ/mol
Entropy at 298.15 K (vibrations below 60 cm^-1 counted as 60): 415.2 J/(mol K)
Rotational constants (GHz): 2.605, 1.016, 0.899